**Computed bond lengths and angles of C=Cc1ccccc1CN (isolated molecules, atoms numbered as in the SMILES, hydrogens last)**

{"bond": "C1=C2", "length_angstrom": 1.337}
{"bond": "C2-C3", "length_angstrom": 1.473}
{"bond": "C3:C4", "length_angstrom": 1.397}
{"bond": "C4:C5", "length_angstrom": 1.388}
{"bond": "C5:C6", "length_angstrom": 1.390}
{"bond": "C6:C7", "length_angstrom": 1.390}
{"bond": "C7:C8", "length_angstrom": 1.393}
{"bond": "C8-C9", "length_angstrom": 1.510}
{"bond": "C9-N10", "length_angstrom": 1.464}
{"bond": "C8:C3", "length_angstrom": 1.407}
{"bond": "C1-H11", "length_angstrom": 1.082}
{"bond": "C1-H12", "length_angstrom": 1.080}
{"bond": "C2-H13", "length_angstrom": 1.084}
{"bond": "C4-H14", "length_angstrom": 1.082}
{"bond": "C5-H15", "length_angstrom": 1.081}
{"bond": "C6-H16", "length_angstrom": 1.081}
{"bond": "C7-H17", "length_angstrom": 1.083}
{"bond": "C9-H18", "length_angstrom": 1.090}
{"bond": "C9-H19", "length_angstrom": 1.090}
{"bond": "N10-H20", "length_angstrom": 1.013}
{"bond": "N10-H21", "length_angstrom": 1.012}

{"angle": "C1-C2-C3", "value_degrees": 124.8}
{"angle": "C2-C3-C4", "value_degrees": 120.2}
{"angle": "C2-C3-C8", "value_degrees": 120.7}
{"angle": "C4-C3-C8", "value_degrees": 119.1}
{"angle": "C3-C4-C5", "value_degrees": 121.2}
{"angle": "C4-C5-C6", "value_degrees": 119.7}
{"angle": "C5-C6-C7", "value_degrees": 119.5}
{"angle": "C6-C7-C8", "value_degrees": 121.4}
{"angle": "C7-C8-C9", "value_degrees": 119.7}
{"angle": "C7-C8-C3", "value_degrees": 119.1}
{"angle": "C9-C8-C3", "value_degrees": 121.2}
{"angle": "C8-C9-N10", "value_degrees": 115.4}